Calculated reaction energies (gas phase, 298.15 K, machine-learned potential, ±0.6 kcal/mol):

| reaction | type | heat of reaction (kcal/mol) | ΔG (kcal/mol) |
| --- | --- | --- | --- |
| NC(=O)c1nnns1 + methane (C) → Cc1nnns1 + formamide (NC=O) | exchange of groups with methane | 5.8 | 2.8 |
| NC(=O)c1nnns1 + water (O) → ammonia (N) + O=C(O)c1nnns1 | hydrolysis of the C(=O)-N bond | 6.9 | 7.2 |
| COC(=O)CS(=O)(=O)NC[N+](=O)[O-] + chlorine (ClCl) → COC(=O)C(Cl)S(=O)(=O)NC[N+](=O)[O-] + hydrogen chloride (Cl) | chlorination of a saturated carbon | -20.7 | -20.3 |
| COC(=O)CS(=O)(=O)NC[N+](=O)[O-] + 3 hydrogen ([H][H]) → COC(=O)CS(=O)(=O)NCN + 2 water (O) | reduction of the nitro group with hydrogen | -107.6 | -104.8 |
| c1coc(N2CC2)c1 + chlorine (ClCl) → Clc1ccoc1N1CC1 + hydrogen chloride (Cl) | chlorination of the aromatic ring | -25.6 | -25.2 |
| c1coc(N2CC2)c1 + chlorine (ClCl) → ClC1CN1c1ccco1 + hydrogen chloride (Cl) | chlorination of a saturated carbon | -29.1 | -28.6 |